**Calculated conformers (isolated molecules, atoms numbered as in the SMILES, hydrogens last, machine-learned potential, ±0.4 kJ/mol)**

**Fc1ccc([C@H](Br)CCCc2ccccc2)cc1**

conformer	shape	ΔE (kJ/mol)
1	C4-C5-C6-Br7 -108°; C5-C6-C8-C9 -61°; C6-C8-C9-C10 174°; C8-C9-C10-C11 -63°; C9-C10-C11-C12 -72°	0.0
2	C4-C5-C6-Br7 -120°; C5-C6-C8-C9 -178°; C6-C8-C9-C10 55°; C8-C9-C10-C11 55°; C9-C10-C11-C12 -114°	1.1
3	C4-C5-C6-Br7 -110°; C5-C6-C8-C9 -57°; C6-C8-C9-C10 -60°; C8-C9-C10-C11 -57°; C9-C10-C11-C12 -66°	2.4
4	C4-C5-C6-Br7 -113°; C5-C6-C8-C9 -61°; C6-C8-C9-C10 -178°; C8-C9-C10-C11 63°; C9-C10-C11-C12 -102°	2.6
5	C4-C5-C6-Br7 -116°; C5-C6-C8-C9 -63°; C6-C8-C9-C10 180°; C8-C9-C10-C11 -179°; C9-C10-C11-C12 -92°	3.0

**Fc1ccc([C@H](Br)CCc2cccs2)cc1**

conformer	shape	ΔE (kJ/mol)
1	C4-C5-C6-Br7 67°; C5-C6-C8-C9 -60°; C6-C8-C9-C10 -56°; C8-C9-C10-C11 117°	0.0
2	C4-C5-C6-Br7 -115°; C5-C6-C8-C9 -175°; C6-C8-C9-C10 55°; C8-C9-C10-C11 -106°	0.1
3	C4-C5-C6-Br7 -110°; C5-C6-C8-C9 -62°; C6-C8-C9-C10 -63°; C8-C9-C10-C11 -65°	2.9
4	C4-C5-C6-Br7 -115°; C5-C6-C8-C9 -175°; C6-C8-C9-C10 59°; C8-C9-C10-C11 77°	3.1
5	C4-C5-C6-Br7 71°; C5-C6-C8-C9 -61°; C6-C8-C9-C10 80°; C8-C9-C10-C11 -116°	4.4

**Fc1ccc(CC[C@H](Br)Cc2ccccc2)cc1**

conformer	shape	ΔE (kJ/mol)
1	C4-C5-C6-C7 -67°; C5-C6-C7-C8 -58°; C6-C7-C8-Br9 -69°; C7-C8-C10-C11 -66°; C8-C10-C11-C12 110°	0.0
2	C4-C5-C6-C7 104°; C5-C6-C7-C8 -58°; C6-C7-C8-Br9 -64°; C7-C8-C10-C11 -173°; C8-C10-C11-C12 -107°	3.3
3	C4-C5-C6-C7 -80°; C5-C6-C7-C8 -59°; C6-C7-C8-Br9 -63°; C7-C8-C10-C11 55°; C8-C10-C11-C12 89°	5.2
4	C4-C5-C6-C7 -90°; C5-C6-C7-C8 179°; C6-C7-C8-Br9 -67°; C7-C8-C10-C11 -68°; C8-C10-C11-C12 -73°	5.5
5	C4-C5-C6-C7 88°; C5-C6-C7-C8 -175°; C6-C7-C8-Br9 -63°; C7-C8-C10-C11 -172°; C8-C10-C11-C12 75°	8.5

**N#C[C@H](Br)CC[C@H]1CO1**

conformer	shape	ΔE (kJ/mol)
1	C2-C3-C5-C6 -173°; C3-C5-C6-C7 67°; C5-C6-C7-C8 -142°	0.0
2	C2-C3-C5-C6 56°; C3-C5-C6-C7 -180°; C5-C6-C7-C8 -141°	2.6
3	C2-C3-C5-C6 -55°; C3-C5-C6-C7 -54°; C5-C6-C7-C8 -128°	3.5
4	C2-C3-C5-C6 -175°; C3-C5-C6-C7 176°; C5-C6-C7-C8 -142°	3.8
5	C2-C3-C5-C6 -61°; C3-C5-C6-C7 -178°; C5-C6-C7-C8 -143°	4.5